# Computed geometry of COCOCc1cccs1, C7H10O2S (isolated molecules, Å, at the energy minimum)

Rotational constants (GHz): 2.790, 0.622, 0.564

20
COCOCc1cccs1 C7H10O2S
C 1.1633 0.5482 -0.1336
C 0.1857 -1.4791 -1.3694
C 0.5287 -0.1576 -1.2879
O 0.3014 1.4961 0.4908
H -0.7634 -2.8113 -2.8660
S 0.0963 0.6777 -2.7277
O -0.5134 0.0304 2.1149
C -0.5350 -0.7445 -3.4408
H -0.6208 1.4494 3.6204
H 1.0061 1.1660 2.9662
H 2.0287 1.1254 -0.4512
H 1.4885 -0.2016 0.5902
C -0.8293 0.9105 1.0790
H -1.4231 1.7508 1.4446
H -1.3904 0.3225 0.3525
H 0.2328 -0.0660 3.9895
C 0.0614 0.6896 3.2294
H -0.9567 -0.7116 -4.4310
H 0.3616 -2.1739 -0.5614
C -0.4225 -1.8209 -2.6083